# Vibrations (calculated, gas phase, harmonic)

## C=C(C)[C@H](c1ccccc1)[Si](C)(C)C, C13H20Si

Vibrational wavenumbers, cm⁻¹: 36, 51, 58, 70, 122, 133, 143, 148, 172, 187, 191, 200, 214, 226, 243, 261, 318, 343, 413, 456, 481, 528, 611, 621, 632, 681, 685, 700, 704, 712, 722, 756, 766, 800, 853, 860, 864, 866, 879, 897, 912, 932, 988, 1001, 1004, 1018, 1027, 1051, 1070, 1099, 1166, 1173, 1200, 1207, 1241, 1287, 1290, 1296, 1312, 1338, 1366, 1410, 1448, 1456, 1460, 1461, 1470, 1470, 1478, 1485, 1487, 1501, 1527, 1627, 1647, 1699, 2979, 3024, 3025, 3028, 3028, 3087, 3103, 3105, 3107, 3114, 3121, 3123, 3125, 3149, 3166, 3175, 3185, 3193, 3205, 3236
Zero-point energy: 7.903 eV
Entropy at 298.15 K (vibrations below 60 cm^-1 counted as 60): 547.7 J/(mol K)
Rotational constants (GHz): 0.814, 0.487, 0.395

## CN[C@H]1CO[C@]2(N(O)/C=N/OC)COCC[C@@H]12, C10H19N3O4

Vibrational wavenumbers, cm⁻¹: 36, 56, 77, 107, 112, 128, 134, 154, 173, 179, 199, 228, 258, 275, 296, 302, 323, 363, 389, 394, 424, 450, 474, 494, 528, 562, 588, 634, 713, 755, 774, 798, 846, 874, 906, 923, 952, 968, 972, 986, 999, 1034, 1045, 1059, 1100, 1104, 1116, 1127, 1151, 1170, 1177, 1186, 1198, 1212, 1218, 1227, 1236, 1256, 1262, 1291, 1311, 1316, 1353, 1355, 1364, 1379, 1383, 1395, 1410, 1422, 1461, 1467, 1470, 1488, 1492, 1501, 1503, 1508, 1508, 1513, 1520, 1533, 1681, 2970, 2990, 3002, 3013, 3034, 3055, 3058, 3059, 3068, 3107, 3112, 3118, 3120, 3124, 3149, 3163, 3182, 3533, 3674
Zero-point energy: 8.359 eV
Entropy at 298.15 K (vibrations below 60 cm^-1 counted as 60): 547.8 J/(mol K)
Rotational constants (GHz): 0.653, 0.348, 0.284

## CN[C@H]1CO[C@]2(N(O)/C=N\OC)COCC[C@@H]12, C10H19N3O4

Vibrational wavenumbers, cm⁻¹: 36, 58, 81, 94, 119, 127, 132, 157, 186, 199, 212, 229, 235, 284, 302, 315, 366, 388, 410, 418, 437, 468, 516, 541, 549, 567, 596, 654, 687, 765, 801, 833, 840, 875, 884, 904, 914, 938, 977, 1001, 1008, 1028, 1039, 1055, 1098, 1108, 1113, 1138, 1156, 1172, 1177, 1185, 1188, 1204, 1221, 1230, 1234, 1255, 1267, 1300, 1310, 1320, 1344, 1350, 1366, 1379, 1390, 1403, 1413, 1425, 1460, 1469, 1488, 1489, 1493, 1502, 1505, 1511, 1514, 1515, 1520, 1528, 1682, 2968, 2980, 3005, 3020, 3046, 3047, 3050, 3066, 3066, 3115, 3116, 3120, 3121, 3128, 3128, 3156, 3209, 3573, 3647
Zero-point energy: 8.382 eV
Entropy at 298.15 K (vibrations below 60 cm^-1 counted as 60): 542.1 J/(mol K)
Rotational constants (GHz): 0.594, 0.387, 0.303

## C=Cc1cc(C(N)=O)ccn1, C8H8N2O

Vibrational wavenumbers, cm⁻¹: 49, 79, 150, 160, 210, 256, 342, 360, 409, 438, 464, 536, 563, 600, 620, 669, 749, 769, 790, 862, 892, 936, 962, 988, 1006, 1016, 1050, 1099, 1132, 1143, 1241, 1269, 1326, 1332, 1375, 1411, 1465, 1511, 1604, 1626, 1646, 1683, 1765, 3160, 3172, 3175, 3202, 3208, 3260, 3601, 3734
Zero-point energy: 4.033 eV
Entropy at 298.15 K (vibrations below 60 cm^-1 counted as 60): 408.2 J/(mol K)
Rotational constants (GHz): 2.602, 0.678, 0.544

## CSCOC(=O)CC(F)(F)F, C5H7F3O2S

Vibrational wavenumbers, cm⁻¹: 12, 41, 52, 79, 102, 157, 185, 223, 290, 328, 346, 378, 472, 538, 541, 591, 672, 718, 768, 793, 860, 880, 924, 966, 980, 1004, 1050, 1107, 1189, 1247, 1294, 1302, 1325, 1359, 1372, 1395, 1462, 1473, 1474, 1491, 1805, 3056, 3097, 3107, 3151, 3155, 3170, 3176
Zero-point energy: 3.419 eV
Entropy at 298.15 K (vibrations below 60 cm^-1 counted as 60): 458.5 J/(mol K)
Rotational constants (GHz): 1.719, 0.535, 0.501

## COC(=O)CSC(=O)C[S@](C)=O, C6H10O4S2

Vibrational wavenumbers, cm⁻¹: 30, 51, 58, 76, 95, 143, 154, 169, 187, 234, 246, 254, 306, 318, 361, 368, 404, 506, 558, 580, 673, 690, 700, 788, 803, 885, 906, 908, 959, 991, 1037, 1041, 1126, 1175, 1186, 1194, 1211, 1231, 1240, 1343, 1346, 1434, 1452, 1460, 1476, 1480, 1498, 1507, 1731, 1800, 3037, 3067, 3069, 3083, 3142, 3145, 3149, 3154, 3154, 3188
Zero-point energy: 4.436 eV
Entropy at 298.15 K (vibrations below 60 cm^-1 counted as 60): 503.0 J/(mol K)
Rotational constants (GHz): 1.307, 0.397, 0.354